Tautomeric equilibria, calculated (gas phase, 298.15 K, machine-learned potential, ±1.9 kJ/mol)

tautomer A,tautomer B,ΔH (A to B) (kJ/mol),ΔG (A to B) (kJ/mol),B at equilibrium (%)
CC(=O)Oc1cscc1S,C=C(O)OC1=CSCC1=S,148,151,<1
CC(=O)Oc1cscc1S,C=C(O)Oc1cscc1S,103,105,<1
CC(=O)Oc1cscc1S,CC(=O)OC1=CSCC1=S,41,40,<1